Geometry (calculated, isolated molecules, Å, at the energy minimum)

28
C9H14F3NO
H 1.486 0.344 -2.607
C 0.197 -1.448 -0.950
C -0.201 -0.033 -1.332
H 1.286 -1.515 -0.876
H -0.147 1.193 1.916
C 0.182 0.942 -0.224
C 0.260 2.131 -2.327
H 1.273 0.881 -0.107
H -0.122 -2.180 -1.691
H -0.029 0.276 -3.496
C 0.427 0.607 -2.564
H 1.017 -0.932 1.568
H -1.294 -0.002 -1.432
C -0.060 -0.889 1.388
C -0.155 2.292 -0.843
H 0.347 3.125 -0.354
H -1.381 -1.903 0.268
C -0.043 -1.970 3.477
F 0.942 -1.218 3.996
H 1.192 2.656 -2.531
H -1.551 0.603 1.018
F -0.847 -2.326 4.464
H -0.492 2.555 -2.990
F 0.538 -3.064 2.987
H -1.230 2.464 -0.765
O -0.763 -1.297 2.572
C -0.461 0.550 1.093
N -0.371 -1.842 0.345

Structure: FC(F)(F)O[C@@H]1C[C@@H]2CCC[C@H]2CN1

28
C9H14F3NO
C -2.055 -1.322 -0.731
C 2.896 2.029 -0.878
H -1.325 -3.381 -0.634
C -0.446 -2.162 0.954
H -1.725 -1.391 -1.770
H 0.342 -2.912 1.001
H 0.325 0.311 2.119
N -0.153 2.007 -0.117
C -1.040 1.083 -0.831
C 1.035 1.420 0.440
H -0.649 2.517 0.600
C -1.629 -2.592 0.052
H -0.562 0.824 -1.779
H -1.956 1.624 -1.069
H -1.828 0.081 0.885
H 1.502 2.158 1.090
H 1.826 -0.316 1.429
F 3.761 2.113 0.147
H -3.135 -1.178 -0.741
H 0.554 -1.060 -0.587
F 2.430 3.263 -1.074
H -2.450 -2.988 0.647
C 0.848 0.098 1.182
C 0.013 -0.845 0.342
O 1.942 1.124 -0.656
F 3.576 1.664 -1.953
H -0.792 -1.983 1.974
C -1.306 -0.185 -0.044

Structure: FC(F)(F)O[C@@H]1C[C@H]2CCC[C@@H]2CN1

30
C10H15F3OS
H 1.026 -1.753 -1.430
C 1.091 -0.745 -1.017
C 1.276 1.164 -3.847
H 1.027 -0.207 3.116
C 0.325 0.171 -1.945
H -2.403 -1.386 2.056
C 0.857 0.598 1.132
H 0.329 1.417 0.636
C 0.425 0.543 2.594
C -1.050 0.172 2.713
H 0.617 1.499 3.081
F 2.245 1.778 -3.151
C -1.340 -1.142 1.993
O 0.876 0.027 -3.265
H -1.334 0.085 3.762
H -2.838 -0.564 -0.240
H -0.802 -1.946 2.503
H 1.922 0.828 1.058
F 1.749 0.872 -5.044
C 0.581 -0.730 0.424
F 0.289 2.053 -3.985
H -1.001 -2.142 0.123
H 2.141 -0.441 -1.039
H -1.773 0.806 0.022
C -0.899 -1.130 0.525
H 1.148 -1.496 0.964
S -1.423 -0.287 -2.083
C -1.803 -0.230 -0.314
H -1.660 0.975 2.292
H 0.402 1.212 -1.634

Structure: FC(F)(F)O[C@@H]1C[C@H]2CCCC[C@H]2CS1